Vibrations, computed (gas phase, harmonic)

COC(=O)[C@@]12CCCO[C@@H]1C[C@H](COc1ccccc1)S2, C16H20O4S

Harmonic vibrations (cm^-1): 21, 35, 38, 58, 76, 90, 121, 132, 147, 158, 178, 198, 241, 243, 249, 290, 321, 335, 362, 377, 410, 420, 425, 445, 478, 516, 528, 542, 595, 612, 622, 649, 703, 730, 765, 780, 783, 830, 833, 850, 875, 890, 899, 914, 948, 970, 977, 996, 1000, 1012, 1015, 1032, 1044, 1050, 1072, 1086, 1094, 1107, 1124, 1140, 1154, 1170, 1185, 1187, 1194, 1214, 1221, 1233, 1243, 1265, 1282, 1293, 1305, 1310, 1331, 1341, 1350, 1352, 1359, 1364, 1382, 1395, 1413, 1422, 1478, 1480, 1484, 1490, 1491, 1496, 1508, 1510, 1514, 1536, 1636, 1653, 1775, 2980, 3000, 3015, 3019, 3052, 3066, 3068, 3082, 3101, 3102, 3107, 3112, 3142, 3148, 3181, 3182, 3190, 3204, 3211, 3220
Zero-point energy: 895 kJ/mol
Entropy at 298.15 K (vibrations below 60 cm^-1 counted as 60): 596.7 J/(mol K)
Rotational constants (GHz): 0.611, 0.145, 0.135

O=C1C[C@@H](S)CN1O, C4H7NO2S

Harmonic vibrations (cm^-1): 96, 165, 211, 234, 253, 305, 357, 430, 470, 486, 603, 676, 760, 819, 895, 936, 969, 1060, 1082, 1126, 1182, 1220, 1225, 1266, 1272, 1329, 1340, 1418, 1471, 1527, 1541, 1764, 2695, 3025, 3063, 3087, 3130, 3142, 3606
Zero-point energy: 300 kJ/mol
Entropy at 298.15 K (vibrations below 60 cm^-1 counted as 60): 368.2 J/(mol K)
Rotational constants (GHz): 3.880, 1.055, 0.866

N[C@@H]1CC[C@@H]2C[C@@](F)(Cl)CC[C@@H](C(F)(F)F)[C@@]2(CNCCO)C1, C15H25ClF4N2O

Harmonic vibrations (cm^-1): 33, 48, 55, 67, 90, 96, 105, 113, 143, 156, 191, 200, 225, 232, 246, 250, 257, 276, 293, 296, 321, 331, 340, 358, 371, 392, 400, 417, 427, 440, 478, 483, 486, 521, 531, 543, 559, 592, 597, 682, 699, 721, 743, 784, 808, 833, 846, 848, 870, 882, 904, 910, 922, 930, 957, 984, 993, 1003, 1018, 1043, 1061, 1062, 1079, 1091, 1100, 1102, 1108, 1118, 1134, 1149, 1158, 1166, 1172, 1179, 1190, 1225, 1226, 1236, 1250, 1260, 1264, 1280, 1290, 1303, 1312, 1319, 1323, 1349, 1352, 1369, 1379, 1387, 1391, 1394, 1396, 1406, 1409, 1415, 1422, 1425, 1432, 1448, 1475, 1484, 1488, 1490, 1491, 1498, 1508, 1516, 1520, 1527, 1672, 2970, 3021, 3025, 3032, 3037, 3041, 3045, 3053, 3058, 3067, 3068, 3073, 3076, 3081, 3083, 3089, 3095, 3109, 3116, 3122, 3150, 3481, 3542, 3567, 3859
Zero-point energy: 1071 kJ/mol
Entropy at 298.15 K (vibrations below 60 cm^-1 counted as 60): 644.1 J/(mol K)
Rotational constants (GHz): 0.312, 0.171, 0.157